One bond to hydrogen stretched or pressed: calculated positions (Å) and forces (eV/Å, ±0.009); atoms in the order of the SMILES, hydrogens last

molecule                  bond     relaxed length (Å)  length (Å)  force on H, away from its neighbour (eV/Å)  energy above the relaxed shape (eV)
CC#C[C@@H](CO)C[C@H]1CO1  C5–H16   1.09                1.20        -2.63                                       0.16
O=CCOC(=O)/C=C/B(O)O      O11–H18  0.95                1.24        -6.04                                       1.20
O=CC1=C[C@@H](F)C1        C7–H12   1.08                0.95        6.50                                        0.37
FC/C=C\C(F)(F)F           C3–H11   1.09                1.30        -4.11                                       0.54

## CC#C[C@@H](CO)C[C@H]1CO1

22
positions, forces
C -2.68 -2.23 1.63 0.01 0.01 0.00
C -1.77 -1.60 0.68 -0.03 -0.03 0.02
C -1.02 -1.10 -0.12 0.04 0.03 -0.03
C -0.12 -0.44 -1.07 -0.11 -0.02 -0.07
C -0.73 0.90 -1.50 -1.93 -0.40 -1.30
O 0.14 1.64 -2.33 -0.09 -0.07 0.00
C 1.28 -0.27 -0.48 0.02 0.01 0.01
C 1.34 0.72 0.64 0.02 0.02 0.00
C 2.53 1.54 0.87 -0.03 -0.02 0.00
O 1.38 2.11 0.24 0.01 0.00 0.01
H -3.64 -2.45 1.16 -0.01 0.00 0.00
H -2.27 -3.16 2.01 0.00 -0.01 0.00
H -2.87 -1.57 2.48 0.00 0.01 0.01
H -0.03 -1.07 -1.96 0.01 0.00 0.01
H -1.01 1.47 -0.61 -0.08 -0.01 -0.05
H -1.73 0.69 -2.13 2.18 0.46 1.40
H 0.75 2.09 -1.74 -0.01 0.01 0.02
H 1.96 0.06 -1.27 0.01 0.00 0.00
H 1.64 -1.24 -0.12 -0.01 0.01 -0.01
H 0.67 0.54 1.48 0.00 0.00 0.01
H 2.73 1.92 1.86 0.00 0.01 0.00
H 3.38 1.41 0.22 0.00 0.00 -0.01

## O=CCOC(=O)/C=C/B(O)O

18
positions, forces
O 2.08 -4.19 0.16 0.00 0.00 0.00
C 1.64 -3.07 0.27 -0.01 -0.01 -0.01
C 1.46 -2.17 -0.94 0.01 0.01 -0.01
O 0.90 -0.91 -0.58 -0.01 -0.02 0.00
C -0.39 -0.98 -0.19 -0.02 0.00 0.00
O -1.00 -2.02 -0.12 0.01 0.01 0.00
C -0.97 0.34 0.14 0.08 0.04 -0.01
C -0.32 1.51 0.04 0.00 -0.04 -0.01
B -0.97 2.90 0.37 -0.14 -0.49 0.10
O -0.30 4.01 -0.03 -0.02 0.09 0.01
O -2.16 3.05 1.02 -2.68 -4.65 1.81
H 1.36 -2.64 1.24 0.00 0.01 0.02
H 2.44 -1.95 -1.36 -0.01 0.00 0.00
H 0.85 -2.68 -1.67 0.00 0.00 0.00
H -2.00 0.27 0.47 -0.01 -0.01 -0.02
H 0.70 1.49 -0.32 0.02 -0.01 -0.01
H -0.76 4.81 0.21 0.00 0.04 0.00
H -2.69 1.99 1.39 2.76 5.04 -1.88

## O=CC1=C[C@@H](F)C1

12
positions, forces
O -0.51 1.99 1.98 0.00 -0.01 0.01
C -0.93 0.93 1.57 0.00 0.00 0.00
C -0.34 0.21 0.44 0.01 -0.05 0.04
C -0.61 -0.97 -0.13 -0.03 -0.01 -0.01
C 0.58 -0.88 -1.05 0.05 -0.08 0.11
F 0.31 -0.92 -2.40 0.00 0.03 -0.01
C 0.83 0.54 -0.47 1.19 -4.49 4.18
H -1.79 0.44 2.05 0.00 0.01 -0.01
H -1.36 -1.74 0.03 0.00 0.01 -0.01
H 1.37 -1.60 -0.85 -0.03 0.01 -0.01
H 1.79 0.70 0.02 0.00 -0.08 0.05
H 0.66 1.23 -1.10 -1.20 4.68 -4.35

## FC/C=C\C(F)(F)F

12
positions, forces
F -0.37 -0.96 -1.59 0.04 0.04 0.02
C -1.07 -1.21 -0.44 -0.13 -0.14 0.18
C -0.49 -0.54 0.76 -1.26 -1.31 3.17
C 0.40 0.45 0.84 -0.07 -0.09 0.25
C 1.05 1.19 -0.29 0.01 0.03 -0.08
F 1.68 2.26 0.20 -0.01 -0.04 0.01
F 0.17 1.64 -1.18 0.00 -0.01 0.01
F 1.96 0.47 -0.95 -0.02 0.01 0.01
H -1.08 -2.29 -0.28 0.00 0.02 -0.01
H -2.10 -0.88 -0.59 0.01 0.00 0.01
H -0.94 -1.01 1.88 1.42 1.48 -3.56
H 0.72 0.79 1.81 0.01 0.02 -0.01